Isomers of C16H29N3O2 (computed, gas phase, 298.15 K, ±1.3 kJ/mol)

isomer: relative enthalpy (kJ/mol)
- O=C(N[C@H]1CC[C@H]2CCNC[C@H]2C1)[C@@H]1CC[C@@H](NCO)C1: 0.0
- O=C(N[C@H]1CC[C@H]2CCNC[C@H]2C1)[C@H]1CC[C@@H](NCO)C1: 4.0
- O=C(N[C@H]1CC[C@H]2CCNC[C@@H]2C1)[C@@H]1CC[C@H](NCO)C1: 10.2
- O=C(N[C@H]1CC[C@H]2CCNC[C@@H]2C1)[C@H]1CC[C@@H](NCO)C1: 10.4